Geometry, calculated (gas phase, Å, at the energy minimum):

28
C10H17P
H -0.7061 1.9505 0.3231
C 0.2338 1.4101 0.2412
H -1.5556 -4.1231 -0.3698
P -1.3365 -2.9104 1.7600
C 0.1482 -2.1946 0.9144
H -0.1288 2.7162 -2.1251
H -2.5123 -4.8648 0.9273
C 1.8278 3.6666 -1.9036
H 2.8460 3.4532 -2.2252
C -1.5630 -4.3862 0.6894
H 0.8250 4.0683 -0.0016
H 2.5432 3.7024 0.2567
H 0.9666 -2.9063 1.0471
H -2.5380 -1.7703 -0.0545
C 0.9214 2.4282 -2.0668
H 0.9054 -0.8641 2.5203
H 2.1813 1.3990 -0.6177
C 1.6807 3.5052 -0.3756
H -0.0477 -2.0954 -0.1554
H -2.5199 -0.8165 1.4414
C 0.3699 0.2773 0.8849
H 1.1431 1.7176 -2.8599
C 1.2894 2.0256 -0.6167
C 0.5228 -0.8662 1.5051
H -0.7676 -5.1049 0.8831
H -3.6087 -2.1979 1.2977
H 1.5010 4.6012 -2.3526
C -2.6216 -1.8207 1.0329
SMILES: CP(C)CC=C=CC1CCC1

19
C6H11OP
H -0.5390 -0.6449 -4.1848
H 2.0233 0.6569 2.1653
H -0.5614 -2.3523 -0.5641
H -0.4972 1.2893 3.5128
H 1.2329 1.4112 0.7635
C -0.4357 -1.3036 -0.8191
C -0.9914 1.0580 2.5698
H -0.9701 0.7004 -0.2806
O 0.4063 -0.4777 -4.2237
H -2.0658 -0.5498 0.3355
H 1.9855 -0.1893 0.6179
H 1.9908 -0.4945 -2.9458
C 0.2429 -0.9848 -1.8957
P -0.1416 -0.3608 1.7705
C 1.4202 0.4670 1.2781
H -0.9802 1.9471 1.9370
H -2.0240 0.7900 2.7902
C -1.0190 -0.3066 0.1379
C 0.9233 -0.6557 -2.9648
SMILES: CP(C)CC=C=CO

30
C12H16NP
C -0.1704 -2.0262 0.1624
C 1.5507 1.1888 0.4253
H 3.0300 4.2220 0.8627
C 1.9691 2.3663 1.0443
H -1.4062 -2.5835 -1.4888
H 4.3434 4.6856 -1.1123
C -4.1733 -2.9797 -0.5246
H 1.6032 0.0788 -1.4101
H -1.9666 -1.1503 -0.6130
C 0.2936 -0.9215 0.6887
C 3.0788 3.1047 -0.9693
C 0.7533 0.2091 1.1760
H -3.8022 -2.5568 2.4838
H 1.7032 2.5458 2.0782
H 4.3098 3.7174 -2.4608
N 3.7810 4.0781 -1.6844
H -4.0632 -3.4532 -1.4997
C 2.7212 3.3136 0.3619
H 0.4257 -2.9318 0.2265
C 2.6627 1.9260 -1.5969
H -2.1211 -2.0210 2.4927
H -5.0193 -3.4449 -0.0202
H -4.3854 -1.9185 -0.6659
C -3.0107 -2.1239 1.8727
C -1.5158 -2.1383 -0.4967
H -3.3220 -1.1344 1.5326
H 0.5364 0.4525 2.2115
H 2.9286 1.7524 -2.6320
P -2.6483 -3.2440 0.4652
C 1.9137 0.9868 -0.9098
SMILES: CP(C)CC=C=Cc1ccc(N)cc1